**Computed proton affinities (gas phase, 298.15 K, ±2 kJ/mol)**

C=CN(C(=O)Nc1cccnn1)c1nnn(C#N)n1:

| ion formed | atom | proton affinity (kJ/mol) |
| --- | --- | --- |
| C=CN(C(=O)Nc1cccn[nH+]1)c1nnn(C#N)n1 | N | 950.1 |
| C=CN(C(=O)Nc1ccc[nH+]n1)c1nnn(C#N)n1 | N | 928.2 |
| C=CN(C(=O)Nc1cccnn1)c1nn(C#N)n[nH+]1 | N | 851.2 |
| C=CN(C(=O)Nc1cccnn1)c1nnn(C#N)[nH+]1 | N | 813.5 |
| C=CN(C(=O)Nc1cccnn1)c1nnn(C#[NH+])n1 | N | 751.0 |
| C=CN(C(=O)Nc1cccnn1)c1n[nH+]n(C#N)n1 | N | 743.6 |

COC(O)CC(C)(C)C:

| ion formed | atom | proton affinity (kJ/mol) |
| --- | --- | --- |
| C[OH+]C(O)CC(C)(C)C | O | 833.8 |